**Reaction energies, computed (gas phase, 298.15 K, machine-learned potential, ±0.5 kcal/mol)**

reaction: heat of reaction (kcal/mol) | Gibbs energy of reaction (kcal/mol) | log10 K
NC(CO)CO + chlorine (ClCl) -> NC(Cl)(CO)CO + hydrogen chloride (Cl): -37.8 | -36.8 | 27.0
NC(CO)CO + chlorine (ClCl) -> NC(CO)C(O)Cl + hydrogen chloride (Cl): -35.0 | -34.0 | 24.9
NC(CO)CO + methane (C) -> ethanol (CCO) + ethanolamine (NCCO): 6.1 | 3.8 | -2.8
NC(CO)CO -> NC(C=O)CO + hydrogen ([H][H]): 17.3 | 8.7 | -6.3
NC(CO)CO + methane (C) -> CC(N)CO + methanol (CO): 5.9 | 3.8 | -2.8
NC(CO)CO -> C=C(N)CO + water (O): 4.3 | -7.0 | 5.1
OCC(CO)C(F)F + methane (C) -> CC(F)F + OCCCO: 1.5 | -1.1 | 0.8
OCC(CO)C(F)F -> O=CC(CO)C(F)F + hydrogen ([H][H]): 17.9 | 8.8 | -6.5
OCC(CO)C(F)F -> C=C(CO)C(F)F + water (O): 10.0 | -2.1 | 1.6
OCC(CO)C(F)F + methane (C) -> CC(CO)C(F)F + methanol (CO): 5.0 | 2.2 | -1.6
OCC(CO)C(F)F + chlorine (ClCl) -> OCC(Cl)(CO)C(F)F + hydrogen chloride (Cl): -29.8 | -29.2 | 21.4
OCC(CO)C(F)F + chlorine (ClCl) -> OCC(C(F)F)C(O)Cl + hydrogen chloride (Cl): -34.4 | -34.0 | 24.9
OCC(CO)C1CO1 -> C=C(CO)C1CO1 + water (O): 7.5 | -3.5 | 2.6
OCC(CO)C1CO1 + chlorine (ClCl) -> OCC(Cl)(CO)C1CO1 + hydrogen chloride (Cl): -31.3 | -30.6 | 22.4
OCC(CO)C1CO1 + chlorine (ClCl) -> OCC(CO)C1(Cl)CO1 + hydrogen chloride (Cl): -32.2 | -30.4 | 22.3
OCC(CO)C1CO1 + methane (C) -> CC(CO)C1CO1 + methanol (CO): 5.3 | 3.3 | -2.4
OCC(CO)C1CO1 -> O=CC(CO)C1CO1 + hydrogen ([H][H]): 17.7 | 8.9 | -6.5
OCC(CO)C1CO1 + methane (C) -> methyloxirane (CC1CO1) + OCCCO: 3.6 | 1.5 | -1.1
OCC(CO)C1CO1 + water (O) -> OCC(O)C(CO)CO: -22.4 | -11.1 | 8.1
OCC(CO)CO + methane (C) -> ethanol (CCO) + OCCCO: 4.7 | 2.0 | -1.4
OCC(CO)CO + methane (C) -> CC(CO)CO + methanol (CO): 6.1 | 3.6 | -2.6
OCC(CO)CO + chlorine (ClCl) -> OCC(Cl)(CO)CO + hydrogen chloride (Cl): -33.2 | -32.9 | 24.1
OCC(CO)CO -> O=CC(CO)CO + hydrogen ([H][H]): 15.6 | 7.1 | -5.2
OCC(CO)CO + chlorine (ClCl) -> OCC(CO)C(O)Cl + hydrogen chloride (Cl): -34.4 | -34.1 | 25.0
OCC(CO)CO -> C=C(CO)CO + water (O): 9.4 | -2.2 | 1.6